## Isomers (calculated, gas phase, 298.15 K)

### C7H9NO2 (±0.009 eV)

| isomer | enthalpy above the lowest of these (eV) |
| --- | --- |
| C#CC/C=N/CC(=O)OC | 0.000 |
| C#CC/C=N\CC(=O)OC | 0.093 |

### C10H7F3O3 (±0.011 eV)

| isomer | enthalpy above the lowest of these (eV) |
| --- | --- |
| C=C/C=C(\OC(F)(F)F)C(=O)c1ccco1 | 0.000 |
| C=C/C=C(/OC(F)(F)F)C(=O)c1ccco1 | 0.066 |

### C6H10OS (±0.008 eV)

| isomer | enthalpy above the lowest of these (eV) |
| --- | --- |
| C1C[C@H]2COS[C@H]2C1 | 0.000 |
| C1C[C@H]2COS[C@@H]2C1 | 0.492 |

### C10H18N2O4 (±0.011 eV)

| isomer | enthalpy above the lowest of these (eV) |
| --- | --- |
| CN(C)[C@H]1CO[C@H]2OCOC[C@H]2[C@@H]1C(N)=O | 0.000 |
| CN(C)[C@H]1CO[C@@H]2OCOC[C@H]2[C@H]1C(N)=O | 0.236 |
| CN(C)[C@H]1CO[C@H]2OCOC[C@@H]2[C@@H]1C(N)=O | 0.339 |
| CN(C)[C@H]1CO[C@H]2OCOC[C@H]2[C@H]1C(N)=O | 0.442 |

### C6H4F5N3O (±0.011 eV)

| isomer | enthalpy above the lowest of these (eV) |
| --- | --- |
| O/N=C(\c1cnn(C(F)(F)F)c1)C(F)F | 0.000 |
| O/N=C(/c1cnn(C(F)(F)F)c1)C(F)F | 0.149 |

### C5H11NO2S (±0.018 eV)

| isomer | enthalpy above the lowest of these (eV) |
| --- | --- |
| CC(=O)NCC[S@](C)=O | 0.000 |
| C/N=C(\CO)C[S@](C)=O | 1.153 |